# Conformers (calculated, gas phase, atoms numbered as in the SMILES, hydrogens last, machine-learned potential, ±0.4 kJ/mol)

## Cc1c(S(=O)(=O)N[C@]2(C#N)CC[C@H]3CCCC[C@H]32)nnn1C(C)C

| conformer | shape | relative energy (kJ/mol) |
| --- | --- | --- |
| 1 | C2-C3-S4-O5 -163°; C3-S4-N7-C8 42°; S4-N7-C8-C9 -76°; N20-N21-C22-C23 60°; C12 on C13 axial; C8 on C18 equatorial | 0.00 |
| 2 | C2-C3-S4-O5 31°; C3-S4-N7-C8 -44°; S4-N7-C8-C9 78°; N20-N21-C22-C23 -61°; C12 on C13 axial; C8 on C18 equatorial | 3.67 |
| 3 | C2-C3-S4-O5 -126°; C3-S4-N7-C8 -72°; S4-N7-C8-C9 46°; N20-N21-C22-C23 -128°; C12 on C13 axial; C8 on C18 equatorial | 5.76 |
| 4 | C2-C3-S4-O5 -163°; C3-S4-N7-C8 42°; S4-N7-C8-C9 -77°; N20-N21-C22-C23 62° | 14.08 |
| 5 | C2-C3-S4-O5 -117°; C3-S4-N7-C8 109°; S4-N7-C8-C9 67°; N20-N21-C22-C23 -68°; C12 on C13 axial; C8 on C18 equatorial | 16.11 |

## Cc1c(S(=O)(=O)N[C@]2(C#N)CC[C@H]3CCCC[C@@H]32)nnn1C(C)C

| conformer | shape | relative energy (kJ/mol) |
| --- | --- | --- |
| 1 | C2-C3-S4-O5 165°; C3-S4-N7-C8 -45°; S4-N7-C8-C9 79°; N20-N21-C22-C23 -60°; C12 on C13 equatorial; C8 on C18 equatorial | 0.00 |
| 2 | C2-C3-S4-O5 123°; C3-S4-N7-C8 68°; S4-N7-C8-C9 -23°; N20-N21-C22-C23 -77°; C12 on C13 equatorial; C8 on C18 equatorial | 2.55 |
| 3 | C2-C3-S4-O5 120°; C3-S4-N7-C8 83°; S4-N7-C8-C9 140°; N20-N21-C22-C23 -81°; C12 on C13 equatorial; C8 on C18 equatorial | 18.48 |
| 4 | C2-C3-S4-O5 -130°; C3-S4-N7-C8 -73°; S4-N7-C8-C9 46°; N20-N21-C22-C23 -55° | 20.24 |
| 5 | C2-C3-S4-O5 -19°; C3-S4-N7-C8 99°; S4-N7-C8-C9 75°; N20-N21-C22-C23 126°; C12 on C13 equatorial; C8 on C18 equatorial | 20.33 |

## Cc1c(S(=O)(=O)N[C@]2(C#N)CC[C@@H]3CCCC[C@H]32)nnn1C(C)C

| conformer | shape | relative energy (kJ/mol) |
| --- | --- | --- |
| 1 | C2-C3-S4-O5 7°; C3-S4-N7-C8 -75°; S4-N7-C8-C9 49°; N20-N21-C22-C23 73°; C12 on C13 equatorial; C8 on C18 equatorial | 0.00 |
| 2 | C2-C3-S4-O5 125°; C3-S4-N7-C8 69°; S4-N7-C8-C9 -29°; N20-N21-C22-C23 -72°; C12 on C13 equatorial; C8 on C18 equatorial | 8.00 |
| 3 | C2-C3-S4-O5 134°; C3-S4-N7-C8 47°; S4-N7-C8-C9 32°; N20-N21-C22-C23 -64°; C12 on C13 equatorial; C8 on C18 equatorial | 15.28 |
| 4 | C2-C3-S4-O5 133°; C3-S4-N7-C8 47°; S4-N7-C8-C9 31°; N20-N21-C22-C23 -52°; C12 on C13 equatorial; C8 on C18 equatorial | 15.52 |
| 5 | C2-C3-S4-O5 6°; C3-S4-N7-C8 -52°; S4-N7-C8-C9 -151°; N20-N21-C22-C23 53°; C12 on C13 equatorial; C8 on C18 equatorial | 17.39 |

## N=C(Cc1ccncc1)B(O)O

| conformer | shape | relative energy (kJ/mol) |
| --- | --- | --- |
| 1 | N1-C2-C3-C4 -105°; C2-C3-C4-C5 -96°; N1-C2-B10-O11 5°; C2-B10-O11-H20 -1°; C2-B10-O12-H21 179°; hydrogen bond O11-H···N1 2.24 Å | 0.00 |
| 2 | N1-C2-C3-C4 105°; C2-C3-C4-C5 114°; N1-C2-B10-O11 -6°; C2-B10-O11-H20 179°; C2-B10-O12-H21 179° | 21.30 |
| 3 | N1-C2-C3-C4 109°; C2-C3-C4-C5 -59°; N1-C2-B10-O11 36°; C2-B10-O11-H20 6°; C2-B10-O12-H21 3° | 22.26 |